**Computed electron affinities of radicals (isolated molecules, 298.15 K, ±0.6 kcal/mol)**

radical: anion; electron affinity (kcal/mol)
- CC(=O)C1C[CH]C(=O)C(c2ccccc2)C1: CC(=O)C1C[CH-]C(=O)C(c2ccccc2)C1; 46.2
- CC(=O)[C]1CCC(=O)C(c2ccccc2)C1: CC(=O)[C-]1CCC(=O)C(c2ccccc2)C1; 46.5
- CC(=O)C1CCC(=O)[C](c2ccccc2)C1: CC(=O)C1CCC(=O)[C-](c2ccccc2)C1; 50.7
- [CH2]C(=O)C1CCC(=O)C(c2ccccc2)C1: [CH2-]C(=O)C1CCC(=O)C(c2ccccc2)C1; 54.5
- CC(=O)[C]1CCC(=O)C([N+](=O)[O-])C1: CC(=O)[C-]1CCC(=O)C([N+](=O)[O-])C1; 56.2
- CC(=O)C1C[CH]C(=O)C([N+](=O)[O-])C1: CC(=O)C1C[CH-]C(=O)C([N+](=O)[O-])C1; 56.5
- [CH2]C(=O)C1CCC(=O)C([N+](=O)[O-])C1: [CH2-]C(=O)C1CCC(=O)C([N+](=O)[O-])C1; 63.5